Electron affinities of radicals, computed (gas phase, 298.15 K, machine-learned potential, ±0.5 kcal/mol):

radical: anion | electron affinity (kcal/mol)
- [S]N1CCC(S)CC1: [S-]N1CCC(S)CC1 | 35.0
- CC[C]1CNC1=O: CC[C-]1CNC1=O | 35.4
- COC(=O)[C](C)CC=O: COC(=O)[C-](C)CC=O | 43.1
- COC(=O)C(C)[CH]C=O: COC(=O)C(C)[CH-]C=O | 47.7
- [O]CC1C=CC=CC=C1: [O-]CC1C=CC=CC=C1 | 50.1
- COCNS(=O)(=O)[CH]S: COCNS(=O)(=O)[CH-]S | 51.8
- [S]C1CCN(S)CC1: [S-]C1CCN(S)CC1 | 54.2
- CCC1C[N]C1=O: CCC1C[N-]C1=O | 62.9
- [CH2]S(=O)(=O)CC(=S)CN: [CH2-]S(=O)(=O)CC(=S)CN | 63.1
- COC(C)([O])C(F)F: COC(C)([O-])C(F)F | 68.5
- COCNS(=O)(=O)C[S]: COCNS(=O)(=O)C[S-] | 70.3
- CS(=O)(=O)[CH]C(=S)CN: CS(=O)(=O)[CH-]C(=S)CN | 76.5
- COC[N]S(=O)(=O)CS: COC[N-]S(=O)(=O)CS | 79.8